Bonds broken and formed, calculated (isolated molecules, 298.15 K, bond dissociation enthalpies in kcal/mol, machine-learned potential, ±0.5 kcal/mol)

N=C(O)CCC(=O)O + water, O → N=C(O)O + propionic acid, CCC(=O)O
Broken: C-C in N=C(O)CCC(=O)O 95.5, O-H in water, O 118.6
Formed: C-O in N=C(O)O 110.3, C-H in propionic acid, CCC(=O)O 101.9
ΔH = 214.1 - 212.2 = 1.9 kcal/mol

N=C(O)CCCl + ammonia, N → N=C(O)CC(N)Cl + hydrogen, [H][H]
Broken: C-H in N=C(O)CCCl 98.2, N-H in ammonia, N 107.2
Formed: C-N in N=C(O)CC(N)Cl 89.9, H-H in hydrogen, [H][H] 104.1
ΔH = 205.4 - 194.0 = 11.4 kcal/mol

N=C(O)Cc1ccc(N)cc1 + chlorine, ClCl → NCl + N=C(O)Cc1ccc(Cl)cc1
Broken: N-C in N=C(O)Cc1ccc(N)cc1 104.5, Cl-Cl in chlorine, ClCl 57.8
Formed: N-Cl in NCl 61.3, C-Cl in N=C(O)Cc1ccc(Cl)cc1 96.9
ΔH = 162.3 - 158.2 = 4.1 kcal/mol

CC(C)CC(=O)Br + hydrogen chloride, Cl → chloromethane, CCl + CCCC(=O)Br
Broken: C-C in CC(C)CC(=O)Br 88.7, Cl-H in hydrogen chloride, Cl 103.0
Formed: C-Cl in chloromethane, CCl 83.6, C-H in CCCC(=O)Br 99.1
ΔH = 191.7 - 182.7 = 9.0 kcal/mol